**Reaction thermochemistry, calculated (isolated molecules, 298.15 K, from a machine-learned potential, ±0.6 kcal/mol)**

reaction	type	reaction enthalpy (kcal/mol)
CSC1COC(C(C)(C)C)C1 + hydrogen peroxide, OO → CS(=O)C1COC(C(C)(C)C)C1 + water, O	oxidation of the sulfur atom with hydrogen peroxide	-52.9
CSC1COC(C(C)(C)C)C1 + chlorine, ClCl → CSC1CC(C(C)(C)C)OC1Cl + hydrogen chloride, Cl	chlorination of a saturated carbon	-35.4
CSC1COC(C(C)(C)C)C1 + methane, C → isobutane, CC(C)C + CSC1COC(C)C1	exchange of groups with methane	4.5
CSC1COC(C(C)(C)C)C1 + chlorine, ClCl → CSC1COC(Cl)(C(C)(C)C)C1 + hydrogen chloride, Cl	chlorination of a saturated carbon	-35.0
CSC1COC(C)C1 + hydrogen peroxide, OO → CC1CC(S(C)=O)CO1 + water, O	oxidation of the sulfur atom with hydrogen peroxide	-52.9
CSC1COC(C)C1 + chlorine, ClCl → CSC1COC(C)(Cl)C1 + hydrogen chloride, Cl	chlorination of a saturated carbon	-35.9
CSC1COC(C)C1 + chlorine, ClCl → CSC1(Cl)COC(C)C1 + hydrogen chloride, Cl	chlorination of a saturated carbon	-30.1
CSC1COC(C2CC2)C1 + hydrogen peroxide, OO → CS(=O)C1COC(C2CC2)C1 + water, O	oxidation of the sulfur atom with hydrogen peroxide	-52.9
CSC1COC(C2CC2)C1 + chlorine, ClCl → CSC1COC(C2(Cl)CC2)C1 + hydrogen chloride, Cl	chlorination of a saturated carbon	-30.2
CSC1COC(C2CC2)C1 + hydrogen, [H][H] → CSC1COC(C(C)C)C1	opening of the three-membered ring with hydrogen	-38.0
CSC1COC(C2CC2)C1 + chlorine, ClCl → CSC1COC(C2CC2)C1Cl + hydrogen chloride, Cl	chlorination of a saturated carbon	-29.9
CSC1COC(CO)C1 → CSC1COC(C=O)C1 + hydrogen, [H][H]	loss of hydrogen from the alcohol	19.1
CSC1COC(CO)C1 + chlorine, ClCl → CSC1(Cl)COC(CO)C1 + hydrogen chloride, Cl	chlorination of a saturated carbon	-29.6
CSC1COC(CO)C1 + methane, C → methanol, CO + CSC1COC(C)C1	exchange of groups with methane	6.7
CSC1COC(CO)C1 + chlorine, ClCl → CSC1CC(CO)OC1Cl + hydrogen chloride, Cl	chlorination of a saturated carbon	-34.7
CSC1COC(Cc2ccccc2)C1 + chlorine, ClCl → CSC1(Cl)COC(Cc2ccccc2)C1 + hydrogen chloride, Cl	chlorination of a saturated carbon	-30.2
CSC1COC(Cc2ccccc2)C1 + methane, C → CSC1COC(C)C1 + toluene, Cc1ccccc1	exchange of groups with methane	3.7
CSC1COC(Cc2ccccc2)C1 + nitric acid, O[N+](=O)[O-] → CSC1COC(Cc2ccccc2[N+](=O)[O-])C1 + water, O	nitration of the aromatic ring with nitric acid	-27.7
CSC1COC(Cc2ccccc2)C1 + chlorine, ClCl → ClCSC1COC(Cc2ccccc2)C1 + hydrogen chloride, Cl	chlorination of a saturated carbon	-26.4
CSC1COC(Cl)C1 + chlorine, ClCl → CSC1COC(Cl)C1Cl + hydrogen chloride, Cl	chlorination of a saturated carbon	-27.6
CSC1COC(Cl)C1 + water, O → CSC1COC(O)C1 + hydrogen chloride, Cl	exchange of chlorine for hydroxyl	0.3
CSC1COC(Cl)C1 + chlorine, ClCl → CSC1COC(Cl)(Cl)C1 + hydrogen chloride, Cl	chlorination of a saturated carbon	-26.9
CSC1COC(Cl)C1 + hydrogen peroxide, OO → CS(=O)C1COC(Cl)C1 + water, O	oxidation of the sulfur atom with hydrogen peroxide	-52.9